Conformers, computed (isolated molecules, atoms numbered as in the SMILES, hydrogens last, ±0.4 kJ/mol):

O=C(O)CCC(=O)Cl:

| conformer | shape | energy above the lowest (kJ/mol) |
| --- | --- | --- |
| 1 | O1-C2-O3-H9 0°; O1-C2-C4-C5 -11°; C2-C4-C5-C6 -69°; C4-C5-C6-O7 -7° | 0.0 |
| 2 | O1-C2-O3-H9 0°; O1-C2-C4-C5 0°; C2-C4-C5-C6 180°; C4-C5-C6-O7 0° | 2.6 |
| 3 | O1-C2-O3-H9 -1°; O1-C2-C4-C5 -3°; C2-C4-C5-C6 58°; C4-C5-C6-O7 -142° | 5.8 |
| 4 | O1-C2-O3-H9 -1°; O1-C2-C4-C5 157°; C2-C4-C5-C6 -62°; C4-C5-C6-O7 -3° | 6.2 |

O=C(O)CCC(=O)c1ccc([N+](=O)[O-])cc1:

| conformer | shape | energy above the lowest (kJ/mol) |
| --- | --- | --- |
| 1 | O1-C2-O3-H17 -1°; O1-C2-C4-C5 13°; C2-C4-C5-C6 69°; C4-C5-C6-O7 7°; C5-C6-C8-C9 176° | 0.0 |
| 2 | O1-C2-O3-H17 0°; O1-C2-C4-C5 -3°; C2-C4-C5-C6 177°; C4-C5-C6-O7 -1°; C5-C6-C8-C9 -1° | 2.7 |
| 3 | O1-C2-O3-H17 1°; O1-C2-C4-C5 -1°; C2-C4-C5-C6 -67°; C4-C5-C6-O7 -41°; C5-C6-C8-C9 -31° | 3.0 |
| 4 | O1-C2-O3-H17 -2°; O1-C2-C4-C5 155°; C2-C4-C5-C6 -61°; C4-C5-C6-O7 -2°; C5-C6-C8-C9 -179° | 6.8 |

O=C(S)CCC(=O)[C@H]1CO1:

| conformer | shape | energy above the lowest (kJ/mol) |
| --- | --- | --- |
| 1 | O1-C2-S3-H11 -1°; O1-C2-C4-C5 -6°; C2-C4-C5-C6 -67°; C4-C5-C6-O7 -28°; C5-C6-C8-C9 -55° | 0.0 |
| 2 | O1-C2-S3-H11 180°; O1-C2-C4-C5 -2°; C2-C4-C5-C6 -69°; C4-C5-C6-O7 -30°; C5-C6-C8-C9 -54° | 2.9 |
| 3 | O1-C2-S3-H11 2°; O1-C2-C4-C5 20°; C2-C4-C5-C6 69°; C4-C5-C6-O7 0°; C5-C6-C8-C9 -57° | 6.7 |
| 4 | O1-C2-S3-H11 1°; O1-C2-C4-C5 7°; C2-C4-C5-C6 -178°; C4-C5-C6-O7 -7°; C5-C6-C8-C9 -54° | 8.9 |

O=C(S)CCC(=O)OC(F)(F)F:

| conformer | shape | energy above the lowest (kJ/mol) |
| --- | --- | --- |
| 1 | O1-C2-S3-H13 -1°; O1-C2-C4-C5 -7°; C2-C4-C5-C6 -67°; C4-C5-C6-O7 -17°; C5-C6-O8-C9 177° | 0.0 |
| 2 | O1-C2-S3-H13 0°; O1-C2-C4-C5 0°; C2-C4-C5-C6 180°; C4-C5-C6-O7 0°; C5-C6-O8-C9 -180° | 3.0 |
| 3 | O1-C2-S3-H13 179°; O1-C2-C4-C5 -5°; C2-C4-C5-C6 -68°; C4-C5-C6-O7 -18°; C5-C6-O8-C9 177° | 3.8 |
| 4 | O1-C2-S3-H13 1°; O1-C2-C4-C5 1°; C2-C4-C5-C6 58°; C4-C5-C6-O7 -152°; C5-C6-O8-C9 179° | 5.4 |
| 5 | O1-C2-S3-H13 180°; O1-C2-C4-C5 0°; C2-C4-C5-C6 180°; C4-C5-C6-O7 1°; C5-C6-O8-C9 -180° | 6.0 |

O=C(S)CCC(=O)c1ccco1:

| conformer | shape | energy above the lowest (kJ/mol) |
| --- | --- | --- |
| 1 | O1-C2-S3-H13 -2°; O1-C2-C4-C5 -21°; C2-C4-C5-C6 -68°; C4-C5-C6-O7 -6°; C5-C6-C8-C9 -180° | 0.0 |
| 2 | O1-C2-S3-H13 0°; O1-C2-C4-C5 1°; C2-C4-C5-C6 -180°; C4-C5-C6-O7 0°; C5-C6-C8-C9 180° | 3.0 |
| 3 | O1-C2-S3-H13 178°; O1-C2-C4-C5 -14°; C2-C4-C5-C6 -69°; C4-C5-C6-O7 -8°; C5-C6-C8-C9 179° | 3.8 |
| 4 | O1-C2-S3-H13 -180°; O1-C2-C4-C5 1°; C2-C4-C5-C6 -180°; C4-C5-C6-O7 0°; C5-C6-C8-C9 179° | 5.5 |

O=C([SiH3])CCC(=O)B(O)O:

| conformer | shape | energy above the lowest (kJ/mol) |
| --- | --- | --- |
| 1 | O1-C2-C4-C5 15°; C2-C4-C5-C6 -50°; C4-C5-C6-O7 151°; C5-C6-B8-O9 175°; C6-B8-O9-H18 0°; hydrogen bond O9-H···O7 2.22 Å | 0.0 |
| 2 | O1-C2-C4-C5 113°; C2-C4-C5-C6 -58°; C4-C5-C6-O7 108°; C5-C6-B8-O9 -5°; C6-B8-O9-H18 179°; hydrogen bond O10-H···O7 2.29 Å | 7.1 |
| 3 | O1-C2-C4-C5 -92°; C2-C4-C5-C6 -74°; C4-C5-C6-O7 -76°; C5-C6-B8-O9 157°; C6-B8-O9-H18 178° | 41.7 |